Geometry, computed (gas phase, Å, at the energy minimum):

35
C12H15N3OS3Si
N 2.16 -2.93 -0.22
O 0.10 -0.46 -1.73
H 0.09 4.38 -0.17
C 0.70 3.49 -0.21
S -3.10 0.66 -0.36
C -1.80 1.88 0.25
C 2.26 -3.62 0.92
C 0.97 -2.39 -0.52
H -1.07 -2.04 0.02
C -1.63 1.02 1.48
H -0.87 -3.29 2.17
H 1.56 3.68 -0.86
N -1.82 -0.82 3.06
N -2.63 -0.99 2.06
H 0.39 -2.26 -2.58
C -0.02 -3.20 1.50
H 1.35 -4.33 2.73
S 1.27 3.06 1.46
H -0.10 2.73 -3.28
H -2.27 2.84 0.47
C -0.14 -2.51 0.31
C -0.94 2.51 -2.62
C -2.53 0.03 1.19
C 0.88 -1.64 -1.82
H 1.90 -1.41 -2.16
C 0.74 0.53 -0.93
S -0.90 0.61 2.93
Si -0.33 2.08 -0.92
H -1.48 1.66 -3.03
H 0.92 0.17 0.09
H 3.23 -4.05 1.13
H -1.60 3.38 -2.60
H 1.77 4.25 1.80
C 1.21 -3.78 1.81
H 1.73 0.78 -1.35

Structure: C[Si@](CS)(COCc1ccccn1)[C@H]1Sc2nnsc21

35
C12H15N3OS3Si
C -3.00 -0.32 0.55
Si -1.58 -0.60 -0.61
H 2.80 -2.18 -0.97
H 1.96 -2.93 0.40
C 3.94 0.70 2.59
C 3.89 -0.67 2.78
S -3.38 2.71 -2.23
H 4.33 -1.12 3.66
C -0.13 -1.42 0.26
C 2.77 -1.01 0.82
C 2.13 -1.99 -0.13
C -2.00 2.12 -1.48
C -2.05 -1.64 -2.09
H -0.38 -2.43 0.62
N -2.49 4.05 -0.29
H 3.37 2.29 1.25
H -1.16 -1.81 -2.69
H -0.21 0.97 -2.05
H -3.86 0.09 0.04
N -3.45 4.06 -1.16
C 2.77 0.36 0.53
C -1.69 2.98 -0.47
H 2.32 0.71 -0.38
H -2.72 0.37 1.34
C -0.95 1.06 -1.25
H -3.30 -1.26 1.02
O 0.93 -1.49 -0.70
H -4.18 -0.55 -2.31
S -3.21 -0.79 -3.21
C 3.36 1.23 1.44
H 0.18 -0.83 1.13
H 4.41 1.34 3.32
S -0.28 2.12 0.16
H -2.44 -2.61 -1.81
N 3.31 -1.52 1.93

Structure: C[Si@](CS)(COCc1ccccn1)[C@@H]1Sc2nnsc21